Computed conformers (isolated molecules, atoms numbered as in the SMILES, hydrogens last, ±0.4 kJ/mol)

**COC(=O)C[C@](O)(Cl)C#N**

conformer: shape | ΔE (kJ/mol)
1: C1-O2-C3-O4 0°; O2-C3-C5-C6 147°; C3-C5-C6-O7 56°; C5-C6-O7-H16 -45°; hydrogen bond O7-H···O4 1.87 Å | 0.00
2: C1-O2-C3-O4 1°; O2-C3-C5-C6 -154°; C3-C5-C6-O7 -58°; C5-C6-O7-H16 49°; hydrogen bond O7-H···O4 1.90 Å | 8.82

**CO/C(CBr)=N\CCC(=O)O**

1: C1-O2-C3-C4 -14°; O2-C3-C4-Br5 -73°; C3-N6-C7-C8 -163°; N6-C7-C8-C9 -62°; C7-C8-C9-O10 -137°; hydrogen bond O11-H···N6 1.82 Å | 0.00
2: C1-O2-C3-C4 -13°; O2-C3-C4-Br5 -74°; C3-N6-C7-C8 -179°; N6-C7-C8-C9 180°; C7-C8-C9-O10 -1° | 2.23
3: C1-O2-C3-C4 19°; O2-C3-C4-Br5 71°; C3-N6-C7-C8 -85°; N6-C7-C8-C9 -176°; C7-C8-C9-O10 -1° | 2.67

**C=C[C@H](S)c1nnc(C(=O)[C@H]2CCOC2)o1**

1: C1-C2-C3-S4 125°; C2-C3-S4-H21 -58°; C2-C3-C5-N6 -113°; N7-C8-C9-O10 177°; C8-C9-C11-C12 172° | 0.00
2: C1-C2-C3-S4 -116°; C2-C3-S4-H21 -61°; C2-C3-C5-N6 -121°; N7-C8-C9-O10 178°; C8-C9-C11-C12 172° | 1.00
3: C1-C2-C3-S4 125°; C2-C3-S4-H21 -58°; C2-C3-C5-N6 -114°; N7-C8-C9-O10 -178°; C8-C9-C11-C12 71° | 2.03
4: C1-C2-C3-S4 -109°; C2-C3-S4-H21 -61°; C2-C3-C5-N6 28°; N7-C8-C9-O10 177°; C8-C9-C11-C12 171° | 2.38
5: C1-C2-C3-S4 -112°; C2-C3-S4-H21 -177°; C2-C3-C5-N6 -138°; N7-C8-C9-O10 -176°; C8-C9-C11-C12 72° | 3.86